## Calculated conformers (isolated molecules, atoms numbered as in the SMILES, hydrogens last, ±0.4 kJ/mol)

### CC(=O)N/C=C(/C(F)F)C1CC1

conformer: shape | ΔE (kJ/mol)
1: C1-C2-N4-C5 -178°; C2-N4-C5-C6 180°; C5-C6-C7-F8 -126°; C5-C6-C10-C11 -57° | 0.00
2: C1-C2-N4-C5 -179°; C2-N4-C5-C6 178°; C5-C6-C7-F8 -117°; C5-C6-C10-C11 -123° | 4.74
3: C1-C2-N4-C5 -1°; C2-N4-C5-C6 -179°; C5-C6-C7-F8 -116°; C5-C6-C10-C11 127° | 7.33
4: C1-C2-N4-C5 178°; C2-N4-C5-C6 -180°; C5-C6-C7-F8 -122°; C5-C6-C10-C11 36° | 12.46
5: C1-C2-N4-C5 0°; C2-N4-C5-C6 -180°; C5-C6-C7-F8 -121°; C5-C6-C10-C11 36° | 19.47

### CC(=O)N/C=C(\C(F)F)C1CC1

1: C1-C2-N4-C5 179°; C2-N4-C5-C6 -179°; C5-C6-C7-F8 -109°; C5-C6-C10-C11 -33° | 0.00
2: C1-C2-N4-C5 -177°; C2-N4-C5-C6 -178°; C5-C6-C7-F8 -26°; C5-C6-C10-C11 -33° | 0.79
3: C1-C2-N4-C5 -177°; C2-N4-C5-C6 -173°; C5-C6-C7-F8 -57°; C5-C6-C10-C11 97° | 7.75
4: C1-C2-N4-C5 -1°; C2-N4-C5-C6 -178°; C5-C6-C7-F8 -112°; C5-C6-C10-C11 -34° | 10.66
5: C1-C2-N4-C5 -178°; C2-N4-C5-C6 180°; C5-C6-C7-F8 -121°; C5-C6-C10-C11 35° | 16.37

### CC(=O)N/C=C(\C1CC1)P(C)C

1: C1-C2-N4-C5 180°; C2-N4-C5-C6 180°; C5-C6-C7-C8 61°; C5-C6-P10-C11 16° | 0.00
2: C1-C2-N4-C5 -179°; C2-N4-C5-C6 180°; C5-C6-C7-C8 -132°; C5-C6-P10-C11 -117° | 0.00
3: C1-C2-N4-C5 -179°; C2-N4-C5-C6 178°; C5-C6-C7-C8 63°; C5-C6-P10-C11 15° | 0.51
4: C1-C2-N4-C5 -179°; C2-N4-C5-C6 178°; C5-C6-C7-C8 -118°; C5-C6-P10-C11 -125° | 3.43
5: C1-C2-N4-C5 0°; C2-N4-C5-C6 -179°; C5-C6-C7-C8 48°; C5-C6-P10-C11 125° | 5.47